Bond dissociation enthalpy by substituent, computed (gas phase, 298.15 K, ±2 kJ/mol)

substituent      molecule                     product                              bond dissociation enthalpy (kJ/mol)
chloro           C=CCOc1cccc(Cl)c1            C=CCOc1[c]c(Cl)ccc1 + [H]            478.6
acetyl           C=CCOc1cccc(C(C)=O)c1        C=CCOc1[c]c(C(C)=O)ccc1 + [H]        470.8
tert-butyl       C=CCOc1cccc(C(C)(C)C)c1      C=CCOc1[c]c(C(C)(C)C)ccc1 + [H]      465.5
isopropyl        C=CCOc1cccc(C(C)C)c1         C=CCOc1[c]c(C(C)C)ccc1 + [H]         467.9
ethynyl          C#Cc1cccc(OCC=C)c1           C#Cc1[c]c(OCC=C)ccc1 + [H]           476.5
methylsulfonyl   C=CCOc1cccc(S(C)(=O)=O)c1    C=CCOc1[c]c(S(C)(=O)=O)ccc1 + [H]    474.8
hydroxymethyl    C=CCOc1cccc(CO)c1            C=CCOc1[c]c(CO)ccc1 + [H]            474.3
cyclopropyl      C=CCOc1cccc(C2CC2)c1         C=CCOc1[c]c(C2CC2)ccc1 + [H]         468.8
carbamoyl        C=CCOc1cccc(C(N)=O)c1        C=CCOc1[c]c(C(N)=O)ccc1 + [H]        465.6
aminomethyl      C=CCOc1cccc(CN)c1            C=CCOc1[c]c(CN)ccc1 + [H]            470.2
H                C=CCOc1ccccc1                C=CCOc1[c]cccc1 + [H]                470.6
ethyl            C=CCOc1cccc(CC)c1            C=CCOc1[c]c(CC)ccc1 + [H]            470.2
phenyl           C=CCOc1cccc(-c2ccccc2)c1     C=CCOc1[c]c(-c2ccccc2)ccc1 + [H]     470.4
fluoro           C=CCOc1cccc(F)c1             C=CCOc1[c]c(F)ccc1 + [H]             482.7
acetoxy          C=CCOc1cccc(OC(C)=O)c1       C=CCOc1[c]c(OC(C)=O)ccc1 + [H]       468.7
acetamido        C=CCOc1cccc(NC(C)=O)c1       C=CCOc1[c]c(NC(C)=O)ccc1 + [H]       467.5
cyano            C=CCOc1cccc(C#N)c1           C=CCOc1[c]c(C#N)ccc1 + [H]           479.2
hydroxy          C=CCOc1cccc(O)c1             C=CCOc1[c]c(O)ccc1 + [H]             476.5
trifluoromethyl  C=CCOc1cccc(C(F)(F)F)c1      C=CCOc1[c]c(C(F)(F)F)ccc1 + [H]      477.3
nitro            C=CCOc1cccc([N+](=O)[O-])c1  C=CCOc1[c]c([N+](=O)[O-])ccc1 + [H]  479.2
methyl           C=CCOc1cccc(C)c1             C=CCOc1[c]c(C)ccc1 + [H]             470.6
dimethylamino    C=CCOc1cccc(N(C)C)c1         C=CCOc1[c]c(N(C)C)ccc1 + [H]         466.5
formyl           C=CCOc1cccc(C=O)c1           C=CCOc1[c]c(C=O)ccc1 + [H]           478.2
mercapto         C=CCOc1cccc(S)c1             C=CCOc1[c]c(S)ccc1 + [H]             473.8
vinyl            C=CCOc1cccc(C=C)c1           C=CCOc1[c]c(C=C)ccc1 + [H]           469.3
amino            C=CCOc1cccc(N)c1             C=CCOc1[c]c(N)ccc1 + [H]             475.0
methoxy          C=CCOc1cccc(OC)c1            C=CCOc1[c]c(OC)ccc1 + [H]            473.5
methoxycarbonyl  C=CCOc1cccc(C(=O)OC)c1       C=CCOc1[c]c(C(=O)OC)ccc1 + [H]       476.5
bromo            C=CCOc1cccc(Br)c1            C=CCOc1[c]c(Br)ccc1 + [H]            476.3
methylthio       C=CCOc1cccc(SC)c1            C=CCOc1[c]c(SC)ccc1 + [H]            477.9
benzyl           C=CCOc1cccc(Cc2ccccc2)c1     C=CCOc1[c]c(Cc2ccccc2)ccc1 + [H]     468.2
carboxy          C=CCOc1cccc(C(=O)O)c1        C=CCOc1[c]c(C(=O)O)ccc1 + [H]        476.7

substituent             molecule           product                     bond dissociation enthalpy (kJ/mol)
ethyl                   CCCCCS             CCC[CH]CS + [H]             409.5
fluoromethyl            FCCCCS             FCC[CH]CS + [H]             410.2
H                       CCCS               C[CH]CS + [H]               408.4
dimethylamino           CN(C)CCCS          CN(C)C[CH]CS + [H]          409.5
acetoxy                 CC(=O)OCCCS        CC(=O)OC[CH]CS + [H]        414.2
dimethoxyphosphoryloxy  COP(=O)(OC)OCCCS   COP(=O)(OC)OC[CH]CS + [H]   412.9
methylthio              CSCCCS             CSC[CH]CS + [H]             406.6
bromo                   SCCCBr             SC[CH]CBr + [H]             401.3
cyano                   N#CCCCS            N#CC[CH]CS + [H]            415.6
tert-butyl              CC(C)(C)CCCS       CC(C)(C)C[CH]CS + [H]       406.2
fluoro                  FCCCS              FC[CH]CS + [H]              415.3
amino                   NCCCS              NC[CH]CS + [H]              410.1
acetyl                  CC(=O)CCCS         CC(=O)C[CH]CS + [H]         415.1
methyl                  CCCCS              CC[CH]CS + [H]              408.8
mercapto                SCCCS              SC[CH]CS + [H]              407.0
formyl                  O=CCCCS            O=CC[CH]CS + [H]            411.7
benzyl                  SCCCCc1ccccc1      SC[CH]CCc1ccccc1 + [H]      409.1
cyclopropyl             SCCCC1CC1          SC[CH]CC1CC1 + [H]          409.0
hydroxy                 OCCCS              OC[CH]CS + [H]              407.9
carboxy                 O=C(O)CCCS         O=C(O)C[CH]CS + [H]         414.7
nitroamino              O=[N+]([O-])NCCCS  O=[N+]([O-])NC[CH]CS + [H]  409.1
methylsulfonyl          CS(=O)(=O)CCCS     CS(=O)(=O)C[CH]CS + [H]     409.7
methoxycarbonyl         COC(=O)CCCS        COC(=O)C[CH]CS + [H]        413.3
hydroxymethyl           OCCCCS             OCC[CH]CS + [H]             408.8
chloro                  SCCCCl             SC[CH]CCl + [H]             409.7
methoxymethyl           COCCCCS            COCC[CH]CS + [H]            409.7
phenyl                  SCCCc1ccccc1       SC[CH]Cc1ccccc1 + [H]       411.2
methoxy                 COCCCS             COC[CH]CS + [H]             413.8
acetamido               CC(=O)NCCCS        CC(=O)NC[CH]CS + [H]        406.8
vinyl                   C=CCCCS            C=CC[CH]CS + [H]            410.6
sulfooxy                O=S(=O)(O)OCCCS    O=S(=O)(O)OC[CH]CS + [H]    410.6
carbamoyl               NC(=O)CCCS         NC(=O)C[CH]CS + [H]         410.0
allyl                   C=CCCCCS           C=CCC[CH]CS + [H]           408.3
isopropyl               CC(C)CCCS          CC(C)C[CH]CS + [H]          408.7
ethynyl                 C#CCCCS            C#CC[CH]CS + [H]            413.6
nitro                   O=[N+]([O-])CCCS   O=[N+]([O-])C[CH]CS + [H]   415.2
trifluoromethyl         FC(F)(F)CCCS       FC(F)(F)C[CH]CS + [H]       412.7
aminomethyl             NCCCCS             NCC[CH]CS + [H]             409.3